**Calculated conformers (isolated molecules, atoms numbered as in the SMILES, hydrogens last, ±0.1 kcal/mol)**

N[C@@]1(C(=O)Oc2cnc[nH]2)C[C@@H]2CNC[C@H]21:

conformer,shape,energy above the lowest (kcal/mol)
1,H17-N1-C2-C3 52°; N1-C2-C3-O4 -6°; C2-C3-O5-C6 178°; C3-O5-C6-C7 -179°; hydrogen bond N10-H···O4 2.06 Å,0.00
2,H17-N1-C2-C3 57°; N1-C2-C3-O4 171°; C2-C3-O5-C6 -179°; C3-O5-C6-C7 179°; hydrogen bond N10-H···O4 2.05 Å,0.64
3,H17-N1-C2-C3 58°; N1-C2-C3-O4 176°; C2-C3-O5-C6 -180°; C3-O5-C6-C7 180°; hydrogen bond N10-H···O4 2.05 Å,0.76
4,H17-N1-C2-C3 -66°; N1-C2-C3-O4 142°; C2-C3-O5-C6 -176°; C3-O5-C6-C7 179°; hydrogen bond N10-H···O4 2.05 Å,0.79

C[Si](C)(C)[C@@H]1CCCCC[C@@]2(Cl)CCCC[C@@H]12:

conformer,shape,energy above the lowest (kcal/mol)
1,C1-Si2-C5-C6 81°,0.00
2,C1-Si2-C5-C6 69°,0.85
3,C1-Si2-C5-C6 64°,3.37
4,C1-Si2-C5-C6 -139°,4.09

C[Si](C)(C)[C@@H]1CCCCC[C@]2(Cl)CCCC[C@@H]12:

conformer,shape,energy above the lowest (kcal/mol)
1,C1-Si2-C5-C6 -54°; C10 on C11 equatorial; Cl12 on C11 axial; C5 on C17 equatorial,0.00
2,C1-Si2-C5-C6 -50°; C10 on C11 equatorial; Cl12 on C11 axial; C5 on C17 equatorial,0.64
3,C1-Si2-C5-C6 -175°,6.62

C[Si](C)(C)[C@@H]1CCCCC[C@]2(Cl)CCCC[C@H]12:

conformer,shape,energy above the lowest (kcal/mol)
1,C1-Si2-C5-C6 -56°,0.00
2,C1-Si2-C5-C6 -167°,1.89
3,C1-Si2-C5-C6 63°,2.70

C=CN1CCC(N(C)C)CC1:

conformer,shape,energy above the lowest (kcal/mol)
1,C1-C2-N3-C4 -143°; C5-C6-N7-C8 180°,0.00
2,C1-C2-N3-C4 -143°; C5-C6-N7-C8 -72°,0.16
3,C1-C2-N3-C4 156°; C5-C6-N7-C8 -178°,4.28
4,C1-C2-N3-C4 -10°; C5-C6-N7-C8 61°,5.42
5,C1-C2-N3-C4 -11°; C5-C6-N7-C8 172°,5.72

O=[N+]([O-])/C(=C/Cl)C1CC1:

conformer,shape,energy above the lowest (kcal/mol)
1,O1-N2-C4-C5 18°; N2-C4-C7-C8 134°,0.00
2,O1-N2-C4-C5 170°; N2-C4-C7-C8 -147°,1.70